## Bonds broken and formed, computed (gas phase, 298.15 K, bond dissociation enthalpies in kcal/mol, ±0.5 kcal/mol)

Fc1cnc(C(F)(F)F)cn1 + [H][H] -> FC(F)(F)c1cnccn1 + F
Broken: C-F in Fc1cnc(C(F)(F)F)cn1 125.2, H-H in [H][H] 104.1
Formed: C-H in FC(F)(F)c1cnccn1 108.2, F-H in F 136.3
ΔH = 229.3 - 244.5 = -15.2 kcal/mol

Fc1cnc(F)cn1 + O -> Oc1cnc(F)cn1 + F
Broken: C-F in Fc1cnc(F)cn1 125.3, O-H in O 118.6
Formed: C-O in Oc1cnc(F)cn1 114.5, F-H in F 136.3
ΔH = 243.9 - 250.8 = -6.9 kcal/mol

Fc1cnc(S)cn1 + CCl -> CSc1cnc(F)cn1 + Cl
Broken: S-H in Fc1cnc(S)cn1 84.7, C-Cl in CCl 83.6
Formed: S-C in CSc1cnc(F)cn1 72.7, H-Cl in Cl 103.0
ΔH = 168.3 - 175.7 = -7.4 kcal/mol